**Enthalpies of isomers, computed (gas phase, 298.15 K)**

C13H17N3O6S (±1.4 kJ/mol):

{"isomer": "CCO[C@H]1C[C@@](O)(C=O)[C@H](Oc2ncc(NC)c(C(=O)O)n2)S1", "delta_h_relative_to_the_lowest_isomer_listed_kj_per_mol": 29.2}
{"isomer": "CCO[C@H]1C[C@](O)(C=O)[C@@H](Oc2ncc(NC)c(C(=O)O)n2)S1", "delta_h_relative_to_the_lowest_isomer_listed_kj_per_mol": 29.0}
{"isomer": "CCO[C@H]1C[C@](O)(C=O)[C@H](Oc2ncc(NC)c(C(=O)O)n2)S1", "delta_h_relative_to_the_lowest_isomer_listed_kj_per_mol": 18.3}
{"isomer": "CCO[C@H]1C[C@@](O)(C=O)[C@@H](Oc2ncc(NC)c(C(=O)O)n2)S1", "delta_h_relative_to_the_lowest_isomer_listed_kj_per_mol": 0.0}

C16H29N3S (±4 kJ/mol):

{"isomer": "C=C[C@H]1CCS[C@H](NC[C@@H]2CNC[C@@H]3NCC[C@H]3C2)C1", "delta_h_relative_to_the_lowest_isomer_listed_kj_per_mol": 36.8}
{"isomer": "C1C[C@H]2CNC[C@H]2[C@@H](CS[C@@H]2CC[C@H]3NCC[C@H]32)CN1", "delta_h_relative_to_the_lowest_isomer_listed_kj_per_mol": 0.0}